Conformers, calculated (isolated molecules, atoms numbered as in the SMILES, hydrogens last, from a machine-learned potential, ±0.4 kJ/mol):

O=C(Cc1ncc(F)nn1)c1ccc(/N=C\c2nnns2)cn1:

conformer	shape	energy above the lowest (kJ/mol)
1	O1-C2-C3-C4 126°; C2-C3-C4-N5 156°; O1-C2-C11-C12 -14°; C13-C14-N15-C16 -99°; N15-C16-C17-N18 179°	0.0
2	O1-C2-C3-C4 -127°; C2-C3-C4-N5 32°; O1-C2-C11-C12 10°; C13-C14-N15-C16 100°; N15-C16-C17-N18 178°	3.0
3	O1-C2-C3-C4 2°; C2-C3-C4-N5 80°; O1-C2-C11-C12 2°; C13-C14-N15-C16 -98°; N15-C16-C17-N18 180°	5.0
4	O1-C2-C3-C4 1°; C2-C3-C4-N5 79°; O1-C2-C11-C12 0°; C13-C14-N15-C16 98°; N15-C16-C17-N18 -178°	5.1

O=C(Cc1nccc([C@@H](O)c2ccccc2)n1)[C@@H]1CCCCCN1:

conformer	shape	energy above the lowest (kJ/mol)
1	O1-C2-C3-C4 141°; C2-C3-C4-N5 119°; C7-C8-C9-O10 165°; C8-C9-O10-H30 13°; C8-C9-C11-C12 100°; hydrogen bond O10-H···N17 1.99 Å; hydrogen bond N24-H···O1 2.13 Å	0.0
2	O1-C2-C3-C4 8°; C2-C3-C4-N5 96°; C7-C8-C9-O10 170°; C8-C9-O10-H30 12°; C8-C9-C11-C12 116°; hydrogen bond O10-H···N17 1.96 Å	7.0
3	O1-C2-C3-C4 7°; C2-C3-C4-N5 98°; C7-C8-C9-O10 166°; C8-C9-O10-H30 16°; C8-C9-C11-C12 -59°; hydrogen bond O10-H···N17 1.99 Å	7.0
4	O1-C2-C3-C4 11°; C2-C3-C4-N5 -98°; C7-C8-C9-O10 -173°; C8-C9-O10-H30 -11°; C8-C9-C11-C12 97°; hydrogen bond O10-H···N17 1.95 Å	7.2
5	O1-C2-C3-C4 14°; C2-C3-C4-N5 -101°; C7-C8-C9-O10 -176°; C8-C9-O10-H30 -9°; C8-C9-C11-C12 97°; hydrogen bond O10-H···N17 1.95 Å	7.4

O=C(Cc1nccc([C@@H](O)c2ccccc2)n1)[C@H]1CCCCCN1:

conformer	shape	energy above the lowest (kJ/mol)
1	O1-C2-C3-C4 100°; C2-C3-C4-N5 136°; C7-C8-C9-O10 165°; C8-C9-O10-H30 14°; C8-C9-C11-C12 -85°; hydrogen bond O10-H···N17 1.99 Å	0.0
2	O1-C2-C3-C4 -12°; C2-C3-C4-N5 107°; C7-C8-C9-O10 170°; C8-C9-O10-H30 12°; C8-C9-C11-C12 120°; hydrogen bond O10-H···N17 1.97 Å	4.0
3	O1-C2-C3-C4 -134°; C2-C3-C4-N5 91°; C7-C8-C9-O10 -164°; C8-C9-O10-H30 -21°; C8-C9-C11-C12 88°; hydrogen bond O10-H···N17 1.97 Å	4.2
4	O1-C2-C3-C4 101°; C2-C3-C4-N5 -170°; C7-C8-C9-O10 -170°; C8-C9-O10-H30 -16°; C8-C9-C11-C12 -78°; hydrogen bond O10-H···N17 1.96 Å	6.2
5	O1-C2-C3-C4 97°; C2-C3-C4-N5 68°; C7-C8-C9-O10 -162°; C8-C9-O10-H30 -20°; C8-C9-C11-C12 -79°; hydrogen bond O10-H···N17 2.00 Å; hydrogen bond N24-H···N5 2.24 Å	10.0